# Vibrations (computed, gas phase, harmonic)

## CC(=O)N[C@@H]1OCC[C@H]1C#N, C7H10N2O2

Harmonic vibrations (cm^-1): 38, 54, 90, 104, 149, 156, 213, 278, 334, 397, 455, 478, 527, 546, 556, 636, 668, 741, 842, 894, 942, 956, 997, 1022, 1036, 1061, 1084, 1118, 1123, 1153, 1218, 1251, 1284, 1292, 1314, 1344, 1380, 1402, 1406, 1425, 1480, 1496, 1498, 1526, 1555, 1754, 2294, 3059, 3068, 3075, 3077, 3118, 3134, 3140, 3145, 3158, 3658
Zero-point energy: 107.5 kcal/mol
Entropy at 298.15 K (vibrations below 60 cm^-1 counted as 60): 434.5 J/(mol K)
Rotational constants (GHz): 1.644, 0.853, 0.677

## CC(=O)N[C@@H]1S[C@@H](Br)[C@@]2(C)SCCC[C@H]12, C10H16BrNOS2

Harmonic vibrations (cm^-1): 31, 40, 57, 66, 84, 130, 157, 174, 189, 223, 242, 254, 294, 311, 322, 330, 353, 384, 419, 440, 447, 480, 542, 599, 621, 652, 672, 688, 743, 759, 794, 839, 873, 888, 906, 959, 976, 990, 1007, 1030, 1055, 1059, 1093, 1105, 1135, 1157, 1167, 1181, 1199, 1212, 1224, 1265, 1276, 1292, 1317, 1332, 1364, 1384, 1395, 1397, 1407, 1412, 1472, 1479, 1485, 1491, 1496, 1505, 1514, 1525, 1746, 3033, 3034, 3043, 3047, 3052, 3057, 3081, 3095, 3106, 3108, 3124, 3132, 3140, 3142, 3149, 3650
Zero-point energy: 158.8 kcal/mol
Entropy at 298.15 K (vibrations below 60 cm^-1 counted as 60): 542.6 J/(mol K)
Rotational constants (GHz): 0.550, 0.282, 0.219

## CC(=O)N[C@@H]1S[C@@H](Br)[C@]2(C)SCCC[C@H]12, C10H16BrNOS2

Harmonic vibrations (cm^-1): 34, 38, 45, 68, 84, 150, 164, 186, 195, 206, 239, 250, 278, 301, 329, 336, 367, 423, 427, 452, 503, 512, 550, 593, 612, 642, 664, 692, 730, 780, 799, 818, 845, 881, 897, 948, 980, 994, 1011, 1029, 1058, 1060, 1094, 1114, 1136, 1144, 1178, 1198, 1205, 1211, 1222, 1265, 1283, 1300, 1314, 1347, 1359, 1382, 1396, 1402, 1410, 1417, 1473, 1480, 1484, 1491, 1494, 1502, 1509, 1536, 1740, 3018, 3035, 3044, 3054, 3056, 3061, 3084, 3104, 3115, 3123, 3125, 3135, 3139, 3141, 3150, 3625
Zero-point energy: 159.1 kcal/mol
Entropy at 298.15 K (vibrations below 60 cm^-1 counted as 60): 538.9 J/(mol K)
Rotational constants (GHz): 0.611, 0.271, 0.224